# Effects of one substituent (calculated, isolated molecules, 298.15 K, from a machine-learned potential, ±0.6 kcal/mol)

## Bond dissociation enthalpy

substituent: molecule, product, bond dissociation enthalpy (kcal/mol)
hydroxymethyl: C#CCS(=O)(=O)NCCO, C#CCS(=O)(=O)[N]CCO + [H], 101.5
ethyl: C#CCS(=O)(=O)NCCC, C#CCS(=O)(=O)[N]CCC + [H], 101.8
carboxy: C#CCS(=O)(=O)NCC(=O)O, C#CCS(=O)(=O)[N]CC(=O)O + [H], 105.6
formyl: C#CCS(=O)(=O)NCC=O, C#CCS(=O)(=O)[N]CC=O + [H], 104.7
bromo: C#CCS(=O)(=O)NCBr, C#CCS(=O)(=O)[N]CBr + [H], 106.8
aminomethyl: C#CCS(=O)(=O)NCCN, C#CCS(=O)(=O)[N]CCN + [H], 103.9
hydroxy: C#CCS(=O)(=O)NCO, C#CCS(=O)(=O)[N]CO + [H], 106.0
cyano: C#CCS(=O)(=O)NCC#N, C#CCS(=O)(=O)[N]CC#N + [H], 103.1
acetoxy: C#CCS(=O)(=O)NCOC(C)=O, C#CCS(=O)(=O)[N]COC(C)=O + [H], 108.6
ethynyl: C#CCNS(=O)(=O)CC#C, C#CC[N]S(=O)(=O)CC#C + [H], 103.7
phenyl: C#CCS(=O)(=O)NCc1ccccc1, C#CCS(=O)(=O)[N]Cc1ccccc1 + [H], 103.2
benzyl: C#CCS(=O)(=O)NCCc1ccccc1, C#CCS(=O)(=O)[N]CCc1ccccc1 + [H], 103.3
amino: C#CCS(=O)(=O)NCN, C#CCS(=O)(=O)[N]CN + [H], 101.9
chloro: C#CCS(=O)(=O)NCCl, C#CCS(=O)(=O)[N]CCl + [H], 106.5
methoxy: C#CCS(=O)(=O)NCOC, C#CCS(=O)(=O)[N]COC + [H], 104.7
methoxycarbonyl: C#CCS(=O)(=O)NCC(=O)OC, C#CCS(=O)(=O)[N]CC(=O)OC + [H], 106.2
nitro: C#CCS(=O)(=O)NC[N+](=O)[O-], C#CCS(=O)(=O)[N]C[N+](=O)[O-] + [H], 107.8
fluoro: C#CCS(=O)(=O)NCF, C#CCS(=O)(=O)[N]CF + [H], 106.8
methylthio: C#CCS(=O)(=O)NCSC, C#CCS(=O)(=O)[N]CSC + [H], 102.6
mercapto: C#CCS(=O)(=O)NCS, C#CCS(=O)(=O)[N]CS + [H], 101.6
carbamoyl: C#CCS(=O)(=O)NCC(N)=O, C#CCS(=O)(=O)[N]CC(N)=O + [H], 102.6
acetyl: C#CCS(=O)(=O)NCC(C)=O, C#CCS(=O)(=O)[N]CC(C)=O + [H], 106.2
isopropyl: C#CCS(=O)(=O)NCC(C)C, C#CCS(=O)(=O)[N]CC(C)C + [H], 101.0
cyclopropyl: C#CCS(=O)(=O)NCC1CC1, C#CCS(=O)(=O)[N]CC1CC1 + [H], 102.2
dimethylamino: C#CCS(=O)(=O)NCN(C)C, C#CCS(=O)(=O)[N]CN(C)C + [H], 101.8
vinyl: C#CCS(=O)(=O)NCC=C, C#CCS(=O)(=O)[N]CC=C + [H], 102.2
methylsulfonyl: C#CCS(=O)(=O)NCS(C)(=O)=O, C#CCS(=O)(=O)[N]CS(C)(=O)=O + [H], 105.7
methyl: C#CCS(=O)(=O)NCC, C#CCS(=O)(=O)[N]CC + [H], 101.3
acetamido: C#CCS(=O)(=O)NCNC(C)=O, C#CCS(=O)(=O)[N]CNC(C)=O + [H], 107.1
trifluoromethyl: C#CCS(=O)(=O)NCC(F)(F)F, C#CCS(=O)(=O)[N]CC(F)(F)F + [H], 103.5
tert-butyl: C#CCS(=O)(=O)NCC(C)(C)C, C#CCS(=O)(=O)[N]CC(C)(C)C + [H], 100.8
H: C#CCS(=O)(=O)NC, C#CCS(=O)(=O)[N]C + [H], 101.3

acetamido: CC(=O)NCNc1cccc(-c2ccccc2)c1, CC(=O)NC[N]c1cccc(-c2ccccc2)c1 + [H], 89.3
dimethylamino: CN(C)CNc1cccc(-c2ccccc2)c1, CN(C)C[N]c1cccc(-c2ccccc2)c1 + [H], 90.6
methylthio: CSCNc1cccc(-c2ccccc2)c1, CSC[N]c1cccc(-c2ccccc2)c1 + [H], 88.4
tert-butyl: CC(C)(C)CNc1cccc(-c2ccccc2)c1, CC(C)(C)C[N]c1cccc(-c2ccccc2)c1 + [H], 87.0
aminomethyl: NCCNc1cccc(-c2ccccc2)c1, NCC[N]c1cccc(-c2ccccc2)c1 + [H], 89.1
chloro: ClCNc1cccc(-c2ccccc2)c1, ClC[N]c1cccc(-c2ccccc2)c1 + [H], 92.2
acetoxy: CC(=O)OCNc1cccc(-c2ccccc2)c1, CC(=O)OC[N]c1cccc(-c2ccccc2)c1 + [H], 92.7
ethyl: CCCNc1cccc(-c2ccccc2)c1, CCC[N]c1cccc(-c2ccccc2)c1 + [H], 88.0
fluoro: FCNc1cccc(-c2ccccc2)c1, FC[N]c1cccc(-c2ccccc2)c1 + [H], 92.1
amino: NCNc1cccc(-c2ccccc2)c1, NC[N]c1cccc(-c2ccccc2)c1 + [H], 88.9
carbamoyl: NC(=O)CNc1cccc(-c2ccccc2)c1, NC(=O)C[N]c1cccc(-c2ccccc2)c1 + [H], 87.6
hydroxy: OCNc1cccc(-c2ccccc2)c1, OC[N]c1cccc(-c2ccccc2)c1 + [H], 89.8
vinyl: C=CCNc1cccc(-c2ccccc2)c1, C=CC[N]c1cccc(-c2ccccc2)c1 + [H], 89.3
carboxy: O=C(O)CNc1cccc(-c2ccccc2)c1, O=C(O)C[N]c1cccc(-c2ccccc2)c1 + [H], 88.0
hydroxymethyl: OCCNc1cccc(-c2ccccc2)c1, OCC[N]c1cccc(-c2ccccc2)c1 + [H], 87.2
methyl: CCNc1cccc(-c2ccccc2)c1, CC[N]c1cccc(-c2ccccc2)c1 + [H], 88.5
nitro: O=[N+]([O-])CNc1cccc(-c2ccccc2)c1, O=[N+]([O-])C[N]c1cccc(-c2ccccc2)c1 + [H], 93.5
isopropyl: CC(C)CNc1cccc(-c2ccccc2)c1, CC(C)C[N]c1cccc(-c2ccccc2)c1 + [H], 88.1
mercapto: SCNc1cccc(-c2ccccc2)c1, SC[N]c1cccc(-c2ccccc2)c1 + [H], 90.2
bromo: BrCNc1cccc(-c2ccccc2)c1, BrC[N]c1cccc(-c2ccccc2)c1 + [H], 91.8
cyano: N#CCNc1cccc(-c2ccccc2)c1, N#CC[N]c1cccc(-c2ccccc2)c1 + [H], 88.8
acetyl: CC(=O)CNc1cccc(-c2ccccc2)c1, CC(=O)C[N]c1cccc(-c2ccccc2)c1 + [H], 90.3
methoxy: COCNc1cccc(-c2ccccc2)c1, COC[N]c1cccc(-c2ccccc2)c1 + [H], 90.5
formyl: O=CCNc1cccc(-c2ccccc2)c1, O=CC[N]c1cccc(-c2ccccc2)c1 + [H], 90.7
ethynyl: C#CCNc1cccc(-c2ccccc2)c1, C#CC[N]c1cccc(-c2ccccc2)c1 + [H], 89.2
cyclopropyl: c1ccc(-c2cccc(NCC3CC3)c2)cc1, c1ccc(-c2cccc([N]CC3CC3)c2)cc1 + [H], 88.9
H: CNc1cccc(-c2ccccc2)c1, C[N]c1cccc(-c2ccccc2)c1 + [H], 88.5
methoxycarbonyl: COC(=O)CNc1cccc(-c2ccccc2)c1, COC(=O)C[N]c1cccc(-c2ccccc2)c1 + [H], 92.1
trifluoromethyl: FC(F)(F)CNc1cccc(-c2ccccc2)c1, FC(F)(F)C[N]c1cccc(-c2ccccc2)c1 + [H], 87.9
methylsulfonyl: CS(=O)(=O)CNc1cccc(-c2ccccc2)c1, CS(=O)(=O)C[N]c1cccc(-c2ccccc2)c1 + [H], 88.3

## Proton affinity

substituent: molecule, product, proton affinity (kcal/mol)
methylsulfonyl: CC(C)(C)CNC(=O)NCS(C)(=O)=O, CC(C)(C)CNC(=[OH+])NCS(C)(=O)=O, 220.0
acetyl: CC(=O)CNC(=O)NCC(C)(C)C, CC(=O)CNC(=[OH+])NCC(C)(C)C, 224.6
bromo: CC(C)(C)CNC(=O)NCBr, CC(C)(C)CNC(=[OH+])NCBr, 215.2
ethyl: CCCNC(=O)NCC(C)(C)C, CCCNC(=[OH+])NCC(C)(C)C, 223.1
methyl: CCNC(=O)NCC(C)(C)C, CCNC(=[OH+])NCC(C)(C)C, 222.8
acetoxy: CC(=O)OCNC(=O)NCC(C)(C)C, CC(=O)OCNC(=[OH+])NCC(C)(C)C, 222.0
acetamido: CC(=O)NCNC(=O)NCC(C)(C)C, CC(=O)NCNC(=[OH+])NCC(C)(C)C, 230.9
amino: CC(C)(C)CNC(=O)NCN, CC(C)(C)CNC(=[OH+])NCN, 228.9
formyl: CC(C)(C)CNC(=O)NCC=O, CC(C)(C)CNC(=[OH+])NCC=O, 220.3
aminomethyl: CC(C)(C)CNC(=O)NCCN, CC(C)(C)CNC(=[OH+])NCCN, 237.6
carbamoyl: CC(C)(C)CNC(=O)NCC(N)=O, CC(C)(C)CNC(=[OH+])NCC(N)=O, 227.9
cyclopropyl: CC(C)(C)CNC(=O)NCC1CC1, CC(C)(C)CNC(=[OH+])NCC1CC1, 225.5
vinyl: C=CCNC(=O)NCC(C)(C)C, C=CCNC(=[OH+])NCC(C)(C)C, 223.9
dimethylamino: CN(C)CNC(=O)NCC(C)(C)C, CN(C)CNC(=[OH+])NCC(C)(C)C, 231.5
nitro: CC(C)(C)CNC(=O)NC[N+](=O)[O-], CC(C)(C)CNC(=[OH+])NC[N+](=O)[O-], 210.5
chloro: CC(C)(C)CNC(=O)NCCl, CC(C)(C)CNC(=[OH+])NCCl, 215.8
tert-butyl: CC(C)(C)CNC(=O)NCC(C)(C)C, CC(C)(C)CNC(=[OH+])NCC(C)(C)C, 224.6
mercapto: CC(C)(C)CNC(=O)NCS, CC(C)(C)CNC(=[OH+])NCS, 219.2
isopropyl: CC(C)CNC(=O)NCC(C)(C)C, CC(C)CNC(=[OH+])NCC(C)(C)C, 222.2
benzyl: CC(C)(C)CNC(=O)NCCc1ccccc1, CC(C)(C)CNC(=[OH+])NCCc1ccccc1, 225.5
H: CNC(=O)NCC(C)(C)C, CNC(=[OH+])NCC(C)(C)C, 221.7
methoxy: COCNC(=O)NCC(C)(C)C, COCNC(=[OH+])NCC(C)(C)C, 223.2
cyano: CC(C)(C)CNC(=O)NCC#N, CC(C)(C)CNC(=[OH+])NCC#N, 211.9
carboxy: CC(C)(C)CNC(=O)NCC(=O)O, CC(C)(C)CNC(=[OH+])NCC(=O)O, 223.2
hydroxymethyl: CC(C)(C)CNC(=O)NCCO, CC(C)(C)CNC(=[OH+])NCCO, 228.4
hydroxy: CC(C)(C)CNC(=O)NCO, CC(C)(C)CNC(=[OH+])NCO, 219.1
phenyl: CC(C)(C)CNC(=O)NCc1ccccc1, CC(C)(C)CNC(=[OH+])NCc1ccccc1, 224.5
fluoro: CC(C)(C)CNC(=O)NCF, CC(C)(C)CNC(=[OH+])NCF, 215.5
trifluoromethyl: CC(C)(C)CNC(=O)NCC(F)(F)F, CC(C)(C)CNC(=[OH+])NCC(F)(F)F, 214.8
methylthio: CSCNC(=O)NCC(C)(C)C, CSCNC(=[OH+])NCC(C)(C)C, 223.5
methoxycarbonyl: COC(=O)CNC(=O)NCC(C)(C)C, COC(=O)CNC(=[OH+])NCC(C)(C)C, 225.7
ethynyl: C#CCNC(=O)NCC(C)(C)C, C#CCNC(=[OH+])NCC(C)(C)C, 221.6